# Conformers, calculated (gas phase, atoms numbered as in the SMILES, hydrogens last, machine-learned potential, ±0.4 kJ/mol)

## CCO[C@H]1[C@@H]2[N@@](C)[C@@]2(O)CC[C@@H](Br)C[C@@H]1N

| conformer | shape | relative energy (kJ/mol) |
| --- | --- | --- |
| 1 | C1-C2-O3-C4 177°; C2-O3-C4-C5 73°; N6-C8-O9-H27 -3°; C14-C15-N16-H36 -176° | 0.0 |
| 2 | C1-C2-O3-C4 176°; C2-O3-C4-C5 73°; N6-C8-O9-H27 -1°; C14-C15-N16-H36 -61° | 1.9 |
| 3 | C1-C2-O3-C4 85°; C2-O3-C4-C5 81°; N6-C8-O9-H27 1°; C14-C15-N16-H36 -61° | 6.5 |
| 4 | C1-C2-O3-C4 -117°; C2-O3-C4-C5 68°; N6-C8-O9-H27 -3°; C14-C15-N16-H36 68° | 6.9 |

## O/N=C(\N(C/C=N/O)c1nnsn1)C(F)(F)c1nnon1

| conformer | shape | relative energy (kJ/mol) |
| --- | --- | --- |
| 1 | H22-O1-N2-C3 179°; N2-C3-N4-C5 62°; C3-N4-C5-C6 82°; N4-C5-C6-N7 -113°; C6-N7-O8-H26 -179° | 0.0 |
| 2 | H22-O1-N2-C3 -177°; N2-C3-N4-C5 -98°; C3-N4-C5-C6 81°; N4-C5-C6-N7 127°; C6-N7-O8-H26 179° | 0.4 |
| 3 | H22-O1-N2-C3 179°; N2-C3-N4-C5 63°; C3-N4-C5-C6 75°; N4-C5-C6-N7 -104°; C6-N7-O8-H26 -175° | 0.4 |
| 4 | H22-O1-N2-C3 179°; N2-C3-N4-C5 69°; C3-N4-C5-C6 102°; N4-C5-C6-N7 -9°; C6-N7-O8-H26 -177° | 0.8 |
| 5 | H22-O1-N2-C3 178°; N2-C3-N4-C5 61°; C3-N4-C5-C6 91°; N4-C5-C6-N7 128°; C6-N7-O8-H26 179° | 3.6 |

## O/N=C\CN(/C(=N/O)C(F)(F)c1nnon1)c1nnsn1

| conformer | shape | relative energy (kJ/mol) |
| --- | --- | --- |
| 1 | H22-O1-N2-C3 -180°; N2-C3-C4-N5 -178°; C3-C4-N5-C6 91°; C4-N5-C6-N7 -41°; C6-N7-O8-H26 -178° | 0.0 |
| 2 | H22-O1-N2-C3 178°; N2-C3-C4-N5 -68°; C3-C4-N5-C6 108°; C4-N5-C6-N7 50°; C6-N7-O8-H26 -176° | 0.7 |
| 3 | H22-O1-N2-C3 179°; N2-C3-C4-N5 176°; C3-C4-N5-C6 -61°; C4-N5-C6-N7 -25°; C6-N7-O8-H26 -178° | 0.9 |
| 4 | H22-O1-N2-C3 180°; N2-C3-C4-N5 -179°; C3-C4-N5-C6 98°; C4-N5-C6-N7 60°; C6-N7-O8-H26 179° | 2.3 |
| 5 | H22-O1-N2-C3 -180°; N2-C3-C4-N5 175°; C3-C4-N5-C6 -106°; C4-N5-C6-N7 -49°; C6-N7-O8-H26 -178° | 3.8 |

## O/N=C\CN(/C(=N\O)C(F)(F)c1nnon1)c1nnsn1

| conformer | shape | relative energy (kJ/mol) |
| --- | --- | --- |
| 1 | H22-O1-N2-C3 173°; N2-C3-C4-N5 -70°; C3-C4-N5-C6 101°; C4-N5-C6-N7 54°; C6-N7-O8-H26 178° | 0.0 |
| 2 | H22-O1-N2-C3 173°; N2-C3-C4-N5 -70°; C3-C4-N5-C6 102°; C4-N5-C6-N7 52°; C6-N7-O8-H26 178° | 0.3 |
| 3 | H22-O1-N2-C3 -179°; N2-C3-C4-N5 176°; C3-C4-N5-C6 114°; C4-N5-C6-N7 -53°; C6-N7-O8-H26 -179° | 3.0 |
| 4 | H22-O1-N2-C3 -178°; N2-C3-C4-N5 73°; C3-C4-N5-C6 -99°; C4-N5-C6-N7 -57°; C6-N7-O8-H26 -178° | 3.5 |

## CC(C)[C@@H](C[N+](=O)[O-])C(=O)NCC(N)=O

| conformer | shape | relative energy (kJ/mol) |
| --- | --- | --- |
| 1 | C1-C2-C4-C5 63°; C2-C4-C5-N6 -177°; C4-C5-N6-O7 9°; C2-C4-C9-O10 -72°; C4-C9-N11-C12 177° | 0.0 |
| 2 | C1-C2-C4-C5 -62°; C2-C4-C5-N6 -168°; C4-C5-N6-O7 -4°; C2-C4-C9-O10 -85°; C4-C9-N11-C12 177° | 0.6 |
| 3 | C1-C2-C4-C5 177°; C2-C4-C5-N6 -165°; C4-C5-N6-O7 170°; C2-C4-C9-O10 -79°; C4-C9-N11-C12 176° | 0.6 |
| 4 | C1-C2-C4-C5 168°; C2-C4-C5-N6 -60°; C4-C5-N6-O7 -59°; C2-C4-C9-O10 -92°; C4-C9-N11-C12 -170° | 5.1 |

## CC(=O)C/C=N/OC(=O)CC#N

| conformer | shape | relative energy (kJ/mol) |
| --- | --- | --- |
| 1 | C1-C2-C4-C5 90°; C2-C4-C5-N6 -111°; C5-N6-O7-C8 -168°; N6-O7-C8-O9 -175°; O7-C8-C10-C11 61° | 0.0 |
| 2 | C1-C2-C4-C5 -176°; C2-C4-C5-N6 123°; C5-N6-O7-C8 -173°; N6-O7-C8-O9 -177°; O7-C8-C10-C11 64° | 1.6 |
| 3 | C1-C2-C4-C5 -173°; C2-C4-C5-N6 127°; C5-N6-O7-C8 -177°; N6-O7-C8-O9 0°; O7-C8-C10-C11 -34° | 1.9 |
| 4 | C1-C2-C4-C5 -167°; C2-C4-C5-N6 131°; C5-N6-O7-C8 171°; N6-O7-C8-O9 176°; O7-C8-C10-C11 -63° | 2.4 |
| 5 | C1-C2-C4-C5 170°; C2-C4-C5-N6 -126°; C5-N6-O7-C8 -179°; N6-O7-C8-O9 -2°; O7-C8-C10-C11 176° | 3.4 |